ZnO clusters by size (errors not measured), computed:

units	neighbours per atom	mean bond (Å)	binding energy per unit, from single units (kcal/mol)
2	2.0	1.87	48.6
3	2.0	1.80	78.9
4	2.0	1.77	89.2
5	2.0	1.76	92.6
6	2.0	1.75	93.9
8	3.0	1.93	99.1